## Reaction energies (calculated, isolated molecules, 298.15 K, from a machine-learned potential, ±4 kJ/mol)

reaction	reaction enthalpy (kJ/mol)
CCc1c[nH]c2cc([N+](=O)[O-])ccc12 + C (methane) ⇌ CC (ethane) + Cc1c[nH]c2cc([N+](=O)[O-])ccc12	10.2
CCc1c[nH]c2cc([N+](=O)[O-])ccc12 + ClCl (chlorine) ⇌ CCc1c[nH]c2c(Cl)c([N+](=O)[O-])ccc12 + Cl (hydrogen chloride)	-97.3
CCc1c[nH]c2cc([N+](=O)[O-])ccc12 + ClCl (chlorine) ⇌ O=[N+]([O-])c1ccc2c(CCCl)c[nH]c2c1 + Cl (hydrogen chloride)	-119.8
CCc1c[nH]c2cc([N+](=O)[O-])ccc12 + ClCl (chlorine) ⇌ CCc1c(Cl)[nH]c2cc([N+](=O)[O-])ccc12 + Cl (hydrogen chloride)	-117.5
CCc1c[nH]c2cc([N+](=O)[O-])ccc12 + 3 [H][H] (hydrogen) ⇌ CCc1c[nH]c2cc(N)ccc12 + 2 O (water)	-444.3
CCc1c[nH]c2cc([N+](=O)[O-])ccc12 + O[N+](=O)[O-] (nitric acid) ⇌ CCc1c([N+](=O)[O-])[nH]c2cc([N+](=O)[O-])ccc12 + O (water)	-120.4
CCc1c[nH]c2cc([N+](=O)[O-])ccc12 + ClCl (chlorine) ⇌ CC(Cl)c1c[nH]c2cc([N+](=O)[O-])ccc12 + Cl (hydrogen chloride)	-126.7
CCc1c[nH]c2cc([N+](=O)[O-])ccc12 + O[N+](=O)[O-] (nitric acid) ⇌ CCc1c[nH]c2c([N+](=O)[O-])c([N+](=O)[O-])ccc12 + O (water)	-88.9